Conformers (calculated, gas phase, atoms numbered as in the SMILES, hydrogens last, ±0.4 kJ/mol)

C(=N\[C@@H]1CCCc2scnc21)/c1cc[nH]c1:

conformer: shape | ΔE (kJ/mol)
1: C1-N2-C3-C4 -140°; N2-C1-C12-C13 0° | 0.0
2: C1-N2-C3-C4 -137°; N2-C1-C12-C13 -179° | 2.3
3: C1-N2-C3-C4 -134°; N2-C1-C12-C13 0° | 5.1

OB(O)/N=C/C=C/c1ccc(C(F)(F)F)cc1:

1: H18-O1-B2-O3 0°; O1-B2-O3-H19 -178°; O1-B2-N4-C5 -33°; N4-C5-C6-C7 -180°; C6-C7-C8-C9 -3° | 0.0
2: H18-O1-B2-O3 1°; O1-B2-O3-H19 -177°; O1-B2-N4-C5 -41°; N4-C5-C6-C7 178°; C6-C7-C8-C9 169° | 0.3
3: H18-O1-B2-O3 178°; O1-B2-O3-H19 -178°; O1-B2-N4-C5 -88°; N4-C5-C6-C7 -179°; C6-C7-C8-C9 -170° | 6.6

OB(O)/N=C/C=C\c1ccc(C(F)(F)F)cc1:

1: H18-O1-B2-O3 0°; O1-B2-O3-H19 -178°; O1-B2-N4-C5 -27°; N4-C5-C6-C7 -170°; C6-C7-C8-C9 40° | 0.0
2: H18-O1-B2-O3 0°; O1-B2-O3-H19 179°; O1-B2-N4-C5 12°; N4-C5-C6-C7 -175°; C6-C7-C8-C9 -140° | 1.2
3: H18-O1-B2-O3 178°; O1-B2-O3-H19 -2°; O1-B2-N4-C5 -123°; N4-C5-C6-C7 -27°; C6-C7-C8-C9 35° | 16.3
4: H18-O1-B2-O3 -1°; O1-B2-O3-H19 3°; O1-B2-N4-C5 100°; N4-C5-C6-C7 -172°; C6-C7-C8-C9 -141° | 17.2
5: H18-O1-B2-O3 0°; O1-B2-O3-H19 0°; O1-B2-N4-C5 -8°; N4-C5-C6-C7 174°; C6-C7-C8-C9 141° | 23.7

OB(O)/N=C\C=C/c1ccc(C(F)(F)F)cc1:

1: H18-O1-B2-O3 -176°; O1-B2-O3-H19 4°; O1-B2-N4-C5 109°; N4-C5-C6-C7 174°; C6-C7-C8-C9 140° | 0.0
2: H18-O1-B2-O3 -176°; O1-B2-O3-H19 4°; O1-B2-N4-C5 112°; N4-C5-C6-C7 -169°; C6-C7-C8-C9 39° | 0.0
3: H18-O1-B2-O3 -178°; O1-B2-O3-H19 177°; O1-B2-N4-C5 91°; N4-C5-C6-C7 -173°; C6-C7-C8-C9 41° | 4.9

CS[C@@H]1C[C@@]2(C(C)(C)CP(C)C)CCCC[C@@H]2C[C@@H](Cl)N1:

1: C1-S2-C3-C4 -157°; C4-C5-C6-C7 -44°; C5-C6-C9-P10 -171°; C6-C9-P10-C11 96°; C4 on C5 equatorial; C6 on C5 axial; C18 on C17 equatorial | 0.0
2: C1-S2-C3-C4 -158°; C4-C5-C6-C7 74°; C5-C6-C9-P10 -170°; C6-C9-P10-C11 96°; C4 on C5 equatorial; C6 on C5 axial; C18 on C17 equatorial | 1.9
3: C1-S2-C3-C4 -159°; C4-C5-C6-C7 -41°; C5-C6-C9-P10 -175°; C6-C9-P10-C11 160°; C4 on C5 equatorial; C6 on C5 axial; C18 on C17 equatorial | 2.8
4: C1-S2-C3-C4 58°; C4-C5-C6-C7 76°; C5-C6-C9-P10 -172°; C6-C9-P10-C11 96°; C4 on C5 equatorial; C6 on C5 axial; C18 on C17 equatorial | 3.8

CS[C@@H]1C[C@@]2(C(C)(C)CP(C)C)CCCC[C@@H]2C[C@H](Cl)N1:

1: C1-S2-C3-C4 65°; C4-C5-C6-C7 -170°; C5-C6-C9-P10 -167°; C6-C9-P10-C11 94° | 0.0
2: C1-S2-C3-C4 56°; C4-C5-C6-C7 166°; C5-C6-C9-P10 172°; C6-C9-P10-C11 165° | 5.6
3: C1-S2-C3-C4 -171°; C4-C5-C6-C7 -48°; C5-C6-C9-P10 -74°; C6-C9-P10-C11 105° | 7.0
4: C1-S2-C3-C4 56°; C4-C5-C6-C7 -74°; C5-C6-C9-P10 -177°; C6-C9-P10-C11 97° | 8.8
5: C1-S2-C3-C4 79°; C4-C5-C6-C7 -172°; C5-C6-C9-P10 -175°; C6-C9-P10-C11 96° | 11.8